**Dissociation curves of C[C@@](O)([SiH3])C#N and CN(C)C (trimethylamine), H···N (computed, gas phase, molecules kept rigid in the shapes that they have in contact, zero with the same shapes far apart, machine-learned potential, ±0.1 kcal/mol)**

distance (Å): energy (kcal/mol)
1.37: -5.0
1.57: -12.8
1.77: -14.5
1.97: -13.6
2.17: -11.8
2.47: -8.8
2.77: -6.4
3.27: -3.6
3.77: -2.1
4.77: -0.8
5.77: -0.3
7.77: -0.1